# Bond strengths, computed (isolated molecules, 298.15 K, ±0.6 kcal/mol)

## FC(F)(F)c1cc(C(F)(F)F)[nH]n1

| bond | radicals formed | bond dissociation enthalpy (kcal/mol) |
| --- | --- | --- |
| C-F | [F] + F[C](F)c1cc(C(F)(F)F)[nH]n1 | 126.4 |
| C-C | F[C](F)F + FC(F)(F)c1c[c]n[nH]1 | 113.2 |
| C-C | FC(F)(F)c1c[c][nH]n1 + F[C](F)F | 114.0 |
| C-F | F[C](F)c1cc(C(F)(F)F)n[nH]1 + [F] | 119.4 |
| C-H | FC(F)(F)c1[c]c(C(F)(F)F)[nH]n1 + [H] | 123.1 |
| N-H | FC(F)(F)C1=CC(C(F)(F)F)=N[N]1 + [H] | 114.0 |

## FC(F)(F)c1cc(C2CC2)[nH]n1

| bond | radicals formed | bond dissociation enthalpy (kcal/mol) |
| --- | --- | --- |
| C-F | [F] + F[C](F)c1cc(C2CC2)[nH]n1 | 121.2 |
| C-C | F[C](F)F + [c]1cc(C2CC2)[nH]n1 | 113.8 |
| C-C | FC(F)(F)c1c[c][nH]n1 + [CH]1CC1 | 121.0 |
| C-H | FC(F)(F)c1[c]c(C2CC2)[nH]n1 + [H] | 121.5 |
| C-H | FC(F)(F)c1cc([C]2CC2)[nH]n1 + [H] | 98.3 |
| C-H | FC(F)(F)c1cc(C2[CH]C2)[nH]n1 + [H] | 108.6 |
| N-H | FC(F)(F)C1=N[N]C(C2CC2)=C1 + [H] | 102.5 |

## FC(F)(F)c1cc(Cc2ccccc2)n[nH]1

| bond | radicals formed | bond dissociation enthalpy (kcal/mol) |
| --- | --- | --- |
| C-F | [F] + F[C](F)c1cc(Cc2ccccc2)n[nH]1 | 119.7 |
| C-C | F[C](F)F + [c]1cc(Cc2ccccc2)n[nH]1 | 114.5 |
| C-C | FC(F)(F)c1c[c]n[nH]1 + [CH2]c1ccccc1 | 97.8 |
| C-C | [CH2]c1cc(C(F)(F)F)[nH]n1 + [c]1ccccc1 | 93.4 |
| C-H | FC(F)(F)c1[c]c(Cc2ccccc2)n[nH]1 + [H] | 121.7 |
| C-H | FC(F)(F)c1cc([CH]c2ccccc2)n[nH]1 + [H] | 83.8 |
| C-H | FC(F)(F)c1cc(Cc2[c]cccc2)n[nH]1 + [H] | 112.7 |
| C-H | FC(F)(F)c1cc(Cc2c[c]ccc2)n[nH]1 + [H] | 112.6 |
| C-H | FC(F)(F)c1cc(Cc2cc[c]cc2)n[nH]1 + [H] | 113.0 |
| N-H | FC(F)(F)C1=CC(Cc2ccccc2)=N[N]1 + [H] | 106.6 |